Calculated enthalpies of isomers of C12H13NO2 (isolated molecules, 298.15 K, ±0.2 kcal/mol):

isomer,relative enthalpy (kcal/mol)
C=CC/C=N/C(=O)COc1ccccc1,0.0
C=CC/C=N\C(=O)COc1ccccc1,0.7